A distorted molecule, calculated positions (Å), displacements from the relaxed shape (Å), forces (kcal/mol/Å, ±0.2) and work on the way back, half of force times distance (kcal/mol). Atoms in the order of the SMILES, hydrogens last

**N=C/C=C/C1CCC1**

atom x y z dx dy dz Fx Fy Fz work
N1 4.189 -0.596 0.609 0.038 0.023 -0.113 15.7 -0.7 131.3 7.1
C2 2.957 -0.500 1.077 0.027 -0.036 0.007 -7.8 10.7 30.2 0.2
C3 1.968 -0.213 0.112 0.083 0.059 0.036 -158.4 6.4 -41.2 7.1
C4 0.432 -0.028 0.437 -0.167 0.080 0.023 251.6 -34.5 43.0 21.9
C5 -0.560 0.076 -0.454 -0.044 -0.019 0.086 -54.6 67.3 -173.9 6.9
C6 -1.763 -0.761 -0.351 0.007 0.051 0.076 -57.2 -10.5 -211.7 8.5
C7 -2.728 0.476 -0.854 -0.094 0.064 -0.057 36.0 -43.5 109.8 6.2
C8 -1.599 1.328 -0.419 -0.135 0.023 -0.085 50.1 -24.6 126.8 9.1
H9 4.819 -0.647 1.633 0.080 0.091 0.089 -38.8 -3.3 -85.5 5.5
H10 2.438 -0.532 2.213 -0.165 -0.065 0.100 49.2 -0.3 -59.9 7.0
H11 2.215 -0.272 -1.002 0.016 -0.007 -0.041 -3.7 6.4 40.1 0.9
H12 0.302 -0.111 1.486 -0.031 0.010 0.017 -15.7 2.4 22.2 -0.4
H13 -0.172 0.127 -1.616 -0.028 0.040 -0.050 -14.1 -12.3 63.2 1.6
H14 -1.936 -1.142 0.503 -0.006 -0.037 -0.108 -35.0 -47.6 148.3 7.0
H15 -1.907 -1.699 -1.095 -0.094 -0.003 -0.036 20.1 44.9 34.7 1.6
H16 -2.860 0.565 -1.838 -0.083 0.084 0.035 -14.4 -7.7 -90.3 1.3
H17 -3.627 0.613 -0.296 -0.033 0.084 0.005 -16.0 0.6 2.1 -0.3
H18 -1.554 1.481 0.793 -0.006 -0.062 0.066 -18.6 3.4 -63.1 2.1
H19 -1.313 2.214 -0.859 -0.065 -0.001 0.030 11.7 42.9 -26.2 0.8

Sum of the work: 94.2 kcal/mol. Energy above the relaxed shape: 102.5 kcal/mol